Computed bond dissociation enthalpies (gas phase, 298.15 K, ±2 kJ/mol)

**CC(=O)Oc1ccc(S)o1**

bond	radicals formed	bond dissociation enthalpy (kJ/mol)
C-C	methyl radical ([CH3]) + O=[C]Oc1ccc(S)o1	404
C-O	acetyl radical (C[C]=O) + [O]c1ccc(S)o1	222
C-O	CC([O])=O + Sc1cc[c]o1	442
C-S	CC(=O)Oc1cc[c]o1 + sulfanyl radical ([SH])	401
C-H	[CH2]C(=O)Oc1ccc(S)o1 + hydrogen atom ([H])	410
C-H	CC(=O)Oc1[c]cc(S)o1 + hydrogen atom ([H])	506
C-H	CC(=O)Oc1c[c]c(S)o1 + hydrogen atom ([H])	503
S-H	CC(=O)Oc1ccc([S])o1 + hydrogen atom ([H])	297

**CC(=O)Oc1ccc([N+](=O)[O-])o1**

bond	radicals formed	bond dissociation enthalpy (kJ/mol)
C-C	methyl radical ([CH3]) + O=[C]Oc1ccc([N+](=O)[O-])o1	407
C-O	acetyl radical (C[C]=O) + [O]c1ccc([N+](=O)[O-])o1	241
C-O	CC([O])=O + O=[N+]([O-])c1cc[c]o1	449
C-H	[CH2]C(=O)Oc1ccc([N+](=O)[O-])o1 + hydrogen atom ([H])	411
C-H	CC(=O)Oc1[c]cc([N+](=O)[O-])o1 + hydrogen atom ([H])	508
C-H	CC(=O)Oc1c[c]c([N+](=O)[O-])o1 + hydrogen atom ([H])	510
C-N	CC(=O)Oc1cc[c]o1 + O=[N+][O-]	321

**2-acetoxyfuran (CC(=O)Oc1ccco1)**

bond	radicals formed	bond dissociation enthalpy (kJ/mol)
C-C	methyl radical ([CH3]) + O=[C]Oc1ccco1	399
C-O	acetyl radical (C[C]=O) + [O]c1ccco1	232
C-O	CC([O])=O + [c]1ccco1	444
C-H	[CH2]C(=O)Oc1ccco1 + hydrogen atom ([H])	410
C-H	CC(=O)Oc1[c]cco1 + hydrogen atom ([H])	507
C-H	CC(=O)Oc1c[c]co1 + hydrogen atom ([H])	501
C-H	CC(=O)Oc1cc[c]o1 + hydrogen atom ([H])	505

**CC(=O)c1ccc(CC#N)o1**

bond	radicals formed	bond dissociation enthalpy (kJ/mol)
C-C	methyl radical ([CH3]) + N#CCc1ccc([C]=O)o1	360
C-C	acetyl radical (C[C]=O) + N#CCc1cc[c]o1	443
C-C	CC(=O)c1cc[c]o1 + [CH2]C#N	427
C-C	[CH2]c1ccc(C(C)=O)o1 + [C]#N	421
C-H	[CH2]C(=O)c1ccc(CC#N)o1 + hydrogen atom ([H])	402
C-H	CC(=O)c1[c]cc(CC#N)o1 + hydrogen atom ([H])	502
C-H	CC(=O)c1c[c]c(CC#N)o1 + hydrogen atom ([H])	503
C-H	CC(=O)c1ccc([CH]C#N)o1 + hydrogen atom ([H])	334

**CC(=O)c1ccc(CF)o1**

bond	radicals formed	bond dissociation enthalpy (kJ/mol)
C-C	methyl radical ([CH3]) + O=[C]c1ccc(CF)o1	366
C-C	acetyl radical (C[C]=O) + FCc1cc[c]o1	445
C-C	CC(=O)c1cc[c]o1 + [CH2]F	466
C-F	[CH2]c1ccc(C(C)=O)o1 + fluorine atom ([F])	391
C-H	[CH2]C(=O)c1ccc(CF)o1 + hydrogen atom ([H])	402
C-H	CC(=O)c1[c]cc(CF)o1 + hydrogen atom ([H])	507
C-H	CC(=O)c1c[c]c(CF)o1 + hydrogen atom ([H])	503
C-H	CC(=O)c1ccc([CH]F)o1 + hydrogen atom ([H])	359

**CC(=O)c1ccc(Cl)o1**

bond	radicals formed	bond dissociation enthalpy (kJ/mol)
C-C	methyl radical ([CH3]) + O=[C]c1ccc(Cl)o1	364
C-C	acetyl radical (C[C]=O) + Clc1cc[c]o1	449
C-Cl	CC(=O)c1cc[c]o1 + chlorine atom ([Cl])	422
C-H	[CH2]C(=O)c1ccc(Cl)o1 + hydrogen atom ([H])	402
C-H	CC(=O)c1[c]cc(Cl)o1 + hydrogen atom ([H])	507
C-H	CC(=O)c1c[c]c(Cl)o1 + hydrogen atom ([H])	508